## Computed heats of reaction (gas phase, 298.15 K, machine-learned potential, ±4 kJ/mol)

reaction                                                                            type                             heat of reaction (kJ/mol)  ΔG (kJ/mol)
CC(CCCc1ccccc1)S(C)(=O)=O + methane (C) -> CCCC(C)S(C)(=O)=O + toluene (Cc1ccccc1)  exchange of groups with methane  14.8                       -1.0